**Reaction thermochemistry (computed, gas phase, 298.15 K, from a machine-learned potential, ±3 kJ/mol)**

reaction	reaction enthalpy (kJ/mol)	Gibbs energy of reaction (kJ/mol)
CC(=O)c1cscc1C + O[N+](=O)[O-] (nitric acid) -> CC(=O)c1c(C)csc1[N+](=O)[O-] + O (water)	-90.5	-86.6
C=CCC(=O)NCC#N + C (methane) -> C=CC (propene) + CC(=O)NCC#N	10.6	-0.4